# Conformers, calculated (isolated molecules, atoms numbered as in the SMILES, hydrogens last, ±0.4 kJ/mol)

## CS(=O)(=O)[C@@]12CCC[C@H]1CCC2

conformer: shape, energy above the lowest (kJ/mol)
1: C1-S2-C5-C6 69°, 0.00
2: C1-S2-C5-C6 -40°, 9.51

## CS(=O)(=O)[C@@]12CCC[C@@H]1CCC2

1: C1-S2-C5-C6 71°, 0.00
2: C1-S2-C5-C6 -53°, 5.19
3: C1-S2-C5-C6 66°, 9.66
4: C1-S2-C5-C6 -53°, 13.81

## FC(F)(F)O[C@H]1CC[C@H](Cc2ccccc2)C1

1: F1-C2-O5-C6 -65°; C2-O5-C6-C7 148°; C8-C9-C10-C11 61°; C9-C10-C11-C12 -104°, 0.00
2: F1-C2-O5-C6 57°; C2-O5-C6-C7 148°; C8-C9-C10-C11 63°; C9-C10-C11-C12 76°, 0.05
3: F1-C2-O5-C6 65°; C2-O5-C6-C7 97°; C8-C9-C10-C11 63°; C9-C10-C11-C12 -102°, 0.09
4: F1-C2-O5-C6 57°; C2-O5-C6-C7 148°; C8-C9-C10-C11 61°; C9-C10-C11-C12 70°, 0.18
5: F1-C2-O5-C6 -65°; C2-O5-C6-C7 146°; C8-C9-C10-C11 179°; C9-C10-C11-C12 101°, 0.20

## FC(F)(F)O[C@H]1CC[C@@H](Cc2ccccc2)C1

1: F1-C2-O5-C6 -63°; C2-O5-C6-C7 153°; C8-C9-C10-C11 -63°; C9-C10-C11-C12 -77°, 0.00
2: F1-C2-O5-C6 64°; C2-O5-C6-C7 98°; C8-C9-C10-C11 -178°; C9-C10-C11-C12 -101°, 0.02
3: F1-C2-O5-C6 175°; C2-O5-C6-C7 152°; C8-C9-C10-C11 179°; C9-C10-C11-C12 73°, 0.21
4: F1-C2-O5-C6 -56°; C2-O5-C6-C7 87°; C8-C9-C10-C11 -179°; C9-C10-C11-C12 -99°, 1.14
5: F1-C2-O5-C6 -176°; C2-O5-C6-C7 87°; C8-C9-C10-C11 60°; C9-C10-C11-C12 -92°, 3.55